**Computed bond dissociation enthalpies (isolated molecules, 298.15 K, some bonds left out, machine-learned potential, ±0.02 eV)**

CSCC(=O)C=CO:

| bond | radicals formed | bond dissociation enthalpy (eV) |
| --- | --- | --- |
| C-S | [CH3] (methyl radical) + O=C(C=CO)C[S] | 3.267 |
| C-S | C[S] + [CH2]C(=O)C=CO | 2.907 |
| C-C | [CH2]SC + O=[C]C=CO | 3.493 |
| C-C | CSC[C]=O + [CH]=CO | 4.685 |
| C-O | [CH]=CC(=O)CSC + [OH] (hydroxyl radical) | 5.183 |
| C-H | [CH2]SCC(=O)C=CO + [H] (hydrogen atom) | 4.100 |
| C-H | CS[CH]C(=O)C=CO + [H] (hydrogen atom) | 3.625 |
| C-H | CSCC(=O)[C]=CO + [H] (hydrogen atom) | 5.055 |
| O-H | CSCC(=O)C=C[O] + [H] (hydrogen atom) | 4.068 |

C#CCC(=O)C=CC:

| bond | radicals formed | bond dissociation enthalpy (eV) |
| --- | --- | --- |
| C-C | [C]#C + [CH2]C(=O)C=CC | 5.096 |
| C-C | C#C[CH2] + CC=C[C]=O | 3.054 |
| C-C | C#CC[C]=O + [CH]=CC | 4.245 |
| C-C | [CH]=CC(=O)CC#C + [CH3] (methyl radical) | 4.454 |
| C-H | [C]#CCC(=O)C=CC + [H] (hydrogen atom) | 5.788 |
| C-H | C#C[CH]C(=O)C=CC + [H] (hydrogen atom) | 3.689 |
| C-H | C#CCC(=O)[C]=CC + [H] (hydrogen atom) | 4.745 |
| C-H | C#CCC(=O)C=[C]C + [H] (hydrogen atom) | 4.676 |
| C-H | C#CCC(=O)C=C[CH2] + [H] (hydrogen atom) | 3.657 |

c1noc2c1SCN2:

| bond | radicals formed | bond dissociation enthalpy (eV) |
| --- | --- | --- |
| C-H | [c]1noc2c1SCN2 + [H] (hydrogen atom) | 5.059 |
| C-H | [CH]1Nc2oncc2S1 + [H] (hydrogen atom) | 3.697 |
| N-H | c1noc2c1SC[N]2 + [H] (hydrogen atom) | 2.993 |

NCNCC(F)(F)F:

| bond | radicals formed | bond dissociation enthalpy (eV) |
| --- | --- | --- |
| C-N | [NH2] (amino radical) + [CH2]NCC(F)(F)F | 3.547 |
| C-N | [CH2]N + [NH]CC(F)(F)F | 3.468 |
| C-N | [NH]CN + [CH2]C(F)(F)F | 3.649 |
| C-C | [CH2]NCN + F[C](F)F | 4.023 |
| C-F | NCNC[C](F)F + [F] (fluorine atom) | 5.529 |
| N-H | [NH]CNCC(F)(F)F + [H] (hydrogen atom) | 4.342 |
| C-H | N[CH]NCC(F)(F)F + [H] (hydrogen atom) | 3.986 |
| N-H | NC[N]CC(F)(F)F + [H] (hydrogen atom) | 4.139 |
| C-H | NCN[CH]C(F)(F)F + [H] (hydrogen atom) | 3.973 |

CCS:

| bond | radicals formed | bond dissociation enthalpy (eV) |
| --- | --- | --- |
| C-C | [CH3] (methyl radical) + [CH2]S | 3.628 |
| C-S | [CH2]C (ethyl radical) + [SH] (sulfanyl radical) | 3.220 |
| C-H | [CH2]CS + [H] (hydrogen atom) | 4.364 |
| C-H | C[CH]S + [H] (hydrogen atom) | 4.064 |
| S-H | CC[S] + [H] (hydrogen atom) | 3.772 |

CP(C)CCl:

| bond | radicals formed | bond dissociation enthalpy (eV) |
| --- | --- | --- |
| C-P | [CH3] (methyl radical) + C[P]CCl | 3.286 |
| C-P | C[P]C + [CH2]Cl | 3.121 |
| C-Cl | [CH2]P(C)C + [Cl] (chlorine atom) | 3.453 |
| C-H | [CH2]P(C)CCl + [H] (hydrogen atom) | 4.276 |
| C-H | CP(C)[CH]Cl + [H] (hydrogen atom) | 4.124 |